# Vibrations, calculated (isolated molecules, harmonic)

## O=C1NC(=O)[C@H](c2ccncc2)[C@H]1[C@H]1CO1, C11H10N2O3

Frequencies (harmonic, cm-1): 28, 32, 71, 84, 121, 132, 160, 226, 250, 293, 349, 382, 439, 470, 517, 557, 590, 630, 636, 659, 676, 692, 742, 761, 809, 824, 878, 882, 896, 923, 946, 980, 1002, 1004, 1009, 1038, 1092, 1103, 1107, 1146, 1171, 1177, 1196, 1208, 1238, 1244, 1253, 1273, 1290, 1328, 1346, 1365, 1378, 1394, 1438, 1449, 1533, 1539, 1614, 1648, 1806, 1848, 3051, 3059, 3116, 3158, 3169, 3174, 3186, 3192, 3214, 3620
Zero-point energy: 525.2 kJ/mol
Entropy at 298.15 K (vibrations below 60 cm^-1 counted as 60): 480.4 J/(mol K)
Rotational constants (GHz): 0.842, 0.409, 0.335

## O=C1NC(=O)[C@H](c2ccncc2)[C@@H]1[C@@H]1CO1, C11H10N2O3

Frequencies (harmonic, cm-1): 28, 35, 64, 83, 131, 146, 162, 222, 273, 296, 318, 381, 412, 444, 503, 538, 583, 632, 654, 674, 680, 721, 739, 766, 806, 839, 857, 880, 894, 920, 947, 966, 980, 1004, 1011, 1055, 1097, 1098, 1115, 1151, 1164, 1179, 1210, 1215, 1226, 1248, 1256, 1280, 1293, 1306, 1324, 1358, 1376, 1377, 1447, 1462, 1533, 1537, 1609, 1646, 1805, 1846, 3055, 3103, 3123, 3148, 3175, 3178, 3194, 3199, 3222, 3618
Zero-point energy: 525.3 kJ/mol
Entropy at 298.15 K (vibrations below 60 cm^-1 counted as 60): 480.4 J/(mol K)
Rotational constants (GHz): 0.712, 0.504, 0.353

## O=C1NC(=O)[C@H](CCO)[C@H]1O, C6H9NO4

Frequencies (harmonic, cm-1): 69, 73, 138, 158, 188, 251, 261, 301, 366, 392, 467, 489, 530, 570, 609, 634, 661, 670, 748, 856, 883, 909, 978, 987, 1092, 1109, 1125, 1145, 1188, 1203, 1234, 1276, 1294, 1326, 1350, 1368, 1381, 1402, 1409, 1432, 1442, 1484, 1512, 1809, 1854, 3011, 3012, 3028, 3044, 3096, 3105, 3618, 3770, 3784
Zero-point energy: 419.2 kJ/mol
Entropy at 298.15 K (vibrations below 60 cm^-1 counted as 60): 417.2 J/(mol K)
Rotational constants (GHz): 1.536, 0.954, 0.617

## O=C1NC(=O)[C@@H](CCO)[C@H]1O, C6H9NO4

Frequencies (harmonic, cm-1): 55, 90, 140, 176, 208, 233, 258, 290, 334, 393, 457, 515, 551, 590, 627, 646, 656, 716, 773, 794, 860, 916, 943, 973, 1078, 1083, 1118, 1182, 1195, 1201, 1245, 1261, 1302, 1319, 1342, 1349, 1354, 1373, 1400, 1452, 1475, 1476, 1537, 1802, 1850, 3029, 3058, 3061, 3077, 3097, 3115, 3619, 3743, 3864
Zero-point energy: 420.2 kJ/mol
Entropy at 298.15 K (vibrations below 60 cm^-1 counted as 60): 413.7 J/(mol K)
Rotational constants (GHz): 1.345, 1.214, 0.912

## O=C1NC(=O)[C@H](CCl)[C@H]1CF, C6H7ClFNO2

Frequencies (harmonic, cm-1): 34, 86, 99, 135, 138, 171, 254, 267, 354, 404, 558, 564, 594, 631, 658, 682, 752, 797, 846, 875, 942, 971, 1042, 1097, 1102, 1146, 1194, 1201, 1247, 1263, 1294, 1322, 1346, 1359, 1379, 1391, 1422, 1497, 1514, 1804, 1848, 3061, 3077, 3082, 3091, 3144, 3165, 3622
Zero-point energy: 350.0 kJ/mol
Entropy at 298.15 K (vibrations below 60 cm^-1 counted as 60): 425.6 J/(mol K)
Rotational constants (GHz): 1.174, 0.762, 0.565

## O=C1NC(=O)[C@@H](CCl)[C@H]1CF, C6H7ClFNO2

Frequencies (harmonic, cm-1): 49, 90, 128, 133, 153, 195, 257, 284, 358, 422, 501, 579, 628, 635, 638, 704, 772, 797, 820, 870, 928, 977, 1020, 1072, 1096, 1164, 1182, 1222, 1234, 1264, 1312, 1321, 1341, 1362, 1374, 1384, 1422, 1505, 1522, 1805, 1848, 3056, 3082, 3105, 3114, 3145, 3178, 3623
Zero-point energy: 350.9 kJ/mol
Entropy at 298.15 K (vibrations below 60 cm^-1 counted as 60): 420.1 J/(mol K)
Rotational constants (GHz): 1.355, 0.741, 0.591